Reaction enthalpies from bond strengths (computed, isolated molecules, 298.15 K, bond dissociation enthalpies in kJ/mol, ±2 kJ/mol):

N#CCC1CCC1=O + C → CCC1CCC1=O + C#N
Broken: C-C in N#CCC1CCC1=O 499.2, C-H in C 438.0
Formed: C-C in CCC1CCC1=O 371.6, C-H in C#N 528.3
ΔH = 937.2 - 899.9 = 37.3 kJ/mol